**Computed bonds broken and formed (isolated molecules, 298.15 K, bond dissociation enthalpies in kJ/mol, ±2 kJ/mol)**

OCCCN=C=S + F (hydrogen fluoride) -> OCCF + CN=C=S; broken C-C in OCCCN=C=S 339.0, F-H in F (hydrogen fluoride) 570.3; formed C-F in OCCF 475.9, C-H in CN=C=S 381.8; ΔH 909.3 - 857.7 = 51.6 kJ/mol

OCN=C=S + CCl (chloromethane) -> CO (methanol) + S=C=NCCl; broken O-C in OCN=C=S 361.0, C-Cl in CCl (chloromethane) 349.7; formed O-C in CO (methanol) 384.1, C-Cl in S=C=NCCl 301.4; ΔH 710.7 - 685.5 = 25.2 kJ/mol

S=C=NCC1CC1 + ClCl (chlorine) -> S=C=NCCl + ClC1CC1 (chlorocyclopropane); broken C-C in S=C=NCC1CC1 377.9, Cl-Cl in ClCl (chlorine) 242.0; formed C-Cl in S=C=NCCl 301.4, C-Cl in ClC1CC1 (chlorocyclopropane) 383.8; ΔH 619.9 - 685.2 = -65.3 kJ/mol

S=C=NCc1ccccc1 + Br (hydrogen bromide) -> S=C=NCBr + c1ccccc1 (benzene); broken C-C in S=C=NCc1ccccc1 388.1, Br-H in Br (hydrogen bromide) 364.7; formed C-Br in S=C=NCBr 243.7, C-H in c1ccccc1 (benzene) 471.0; ΔH 752.8 - 714.7 = 38.1 kJ/mol